Computed interaction energies (gas phase, molecules kept rigid in the shapes that they have in contact, zero with the same shapes far apart, from a machine-learned potential, ±0.4 kJ/mol)

C=CC[P@@H]C=O and CS, P···S:

distance (Å): interaction energy (kJ/mol)
3.56: -11.1
3.76: -17.7
3.96: -19.3
4.16: -18.4
4.36: -16.4
4.66: -13.1
4.96: -10.2
5.46: -6.7
5.96: -4.4
6.96: -2.1
7.96: -1.2
9.96: -0.5

O=CCCl and N, C···N:

2.57: -13.0
2.77: -20.5
2.97: -22.3
3.17: -21.3
3.37: -19.0
3.67: -15.1
3.97: -11.7
4.47: -7.5
4.97: -4.9
5.97: -2.2
6.97: -1.2
8.97: -0.5